Proton affinities, calculated (isolated molecules, 298.15 K, machine-learned potential, ±0.4 kcal/mol)

O=COCC1CCC1:

| ion formed | atom | proton affinity (kcal/mol) |
| --- | --- | --- |
| [OH+]=COCC1CCC1 | O | 193.3 |
| O=C[OH+]CC1CCC1 | O | 175.2 |

NCc1csnn1:

| ion formed | atom | proton affinity (kcal/mol) |
| --- | --- | --- |
| NCc1csn[nH+]1 | N | 216.7 |
| [NH3+]Cc1csnn1 | N | 216.6 |
| NCc1cs[nH+]n1 | N | 207.2 |